## Geometry of C#CC/C=C/C=C\C=C/CC#N, C11H11N (computed, isolated molecules, Å, at the energy minimum)

23
C11H11N
H -1.830 0.193 -4.299
C -1.378 0.430 0.134
H -2.918 0.307 -2.033
H 1.211 -0.401 0.313
H 2.647 -0.350 2.168
N 3.204 2.078 4.597
H -0.967 0.895 2.119
C -1.646 -0.605 -3.576
C -0.294 -1.121 -3.770
C 1.300 0.539 3.661
C -0.559 0.477 1.208
H 1.184 -0.296 4.355
C 0.813 0.010 1.231
H 0.366 1.096 3.669
C 2.356 1.407 4.190
H -2.384 0.815 0.251
H 1.810 -1.914 -4.053
C 0.825 -1.542 -3.915
H -2.366 -1.392 -3.814
C 1.643 0.034 2.286
C -1.044 -0.087 -1.178
C -1.920 -0.089 -2.191
H -0.053 -0.486 -1.353

Rotational constants (GHz): 2.302, 0.279, 0.255